Distorted molecules: calculated positions (Å) and forces (eV/Å, ±0.009); atoms in the order of the SMILES, hydrogens last

COC/C=C\C=C\F

Energy above the relaxed shape: 6.133 eV

atom x y z Fx Fy Fz
C1 2.200 -0.074 -0.431 4.081 -5.461 -1.446
O2 1.649 -0.677 -1.751 9.883 3.725 0.653
C3 0.551 -0.949 -1.337 -15.205 -3.534 3.792
C4 -0.559 0.197 -1.173 2.290 3.155 -1.806
C5 -1.216 0.692 -0.053 -0.834 4.247 -6.395
C6 -1.137 0.040 1.074 -6.131 2.990 9.337
C7 -2.102 0.571 2.338 2.408 -0.280 -4.738
F8 -2.022 -0.041 3.526 -0.180 0.481 -0.558
H9 1.827 0.800 -0.161 -2.525 3.330 1.082
H10 2.479 -0.844 0.406 -2.287 0.784 -1.319
H11 3.219 0.056 -0.584 1.979 1.080 -1.378
H12 0.428 -1.517 -0.385 0.778 0.024 -0.146
H13 -0.189 -1.552 -1.924 1.515 -0.370 -0.995
H14 -0.418 0.965 -2.077 -0.743 -1.743 1.723
H15 -1.825 1.767 -0.267 1.530 -3.205 1.097
H16 -0.639 -0.824 1.198 1.623 -2.724 0.670
H17 -2.803 1.544 2.241 1.817 -2.502 0.423

Bond to hydrogen, length, relaxed length, force on H away from its neighbour:
C1–H9 0.988 1.093 4.195
C1–H10 1.171 1.095 -2.003
C1–H11 1.039 1.085 2.280
C3–H12 1.115 1.094 -0.223
C3–H13 1.121 1.089 -0.280
C4–H14 1.195 1.083 -2.512
C5–H15 1.254 1.084 -3.678
C6–H16 1.005 1.080 3.229
C7–H17 1.203 1.081 -3.116

COC[SiH2]OC[S@](C)=O

Energy above the relaxed shape: 0.314 eV

atom x y z Fx Fy Fz
C1 2.266 -1.966 -2.124 -2.328 -1.696 -1.734
O2 1.149 -1.092 -2.255 0.177 0.221 0.481
C3 0.573 -0.782 -0.978 1.365 0.364 0.538
Si4 -0.956 0.288 -1.233 1.080 0.712 -0.109
O5 -1.049 1.496 -0.068 0.104 -0.017 -0.676
C6 -1.966 1.521 0.949 -0.525 -1.685 0.066
S7 -1.434 0.368 2.273 0.004 2.036 0.986
C8 0.077 1.258 2.639 -0.187 0.630 1.156
O9 -0.982 -0.812 1.570 0.343 -2.095 -1.259
H10 2.598 -2.178 -3.159 -0.019 0.180 0.617
H11 1.891 -2.931 -1.697 0.540 0.617 -0.106
H12 3.050 -1.583 -1.554 1.224 0.851 1.079
H13 0.320 -1.697 -0.435 -0.052 -0.051 -0.023
H14 1.366 -0.261 -0.320 -1.151 -0.482 -0.796
H15 -0.744 1.019 -2.518 -0.150 -0.154 0.304
H16 -2.173 -0.494 -1.281 -0.486 -0.168 0.117
H17 -2.926 1.081 0.660 -0.104 0.180 -0.147
H18 -2.130 2.474 1.388 0.089 1.018 0.191
H19 0.664 1.449 1.744 -0.112 -0.203 0.033
H20 -0.200 2.203 3.143 0.132 -0.295 -0.326
H21 0.604 0.657 3.388 0.056 0.040 -0.390

Bond to hydrogen, length, relaxed length, force on H away from its neighbour:
C1–H10 1.107 1.086 -0.617
C1–H11 1.120 1.095 -0.753
C1–H12 1.042 1.095 1.824
C3–H13 1.094 1.094 0.043
C3–H14 1.155 1.099 -1.462
Si4–H15 1.493 1.474 -0.358
Si4–H16 1.447 1.476 0.496
C6–H17 1.095 1.094 0.058
C6–H18 1.062 1.089 0.979
C8–H19 1.087 1.086 -0.123
C8–H20 1.106 1.089 -0.434
C8–H21 1.095 1.087 -0.262